Calculated bonds broken and formed (gas phase, 298.15 K, bond dissociation enthalpies in kJ/mol, ±3 kJ/mol)

COC(=O)c1cnc(CN)cn1 + hydrogen chloride, Cl → COC(=O)c1ncc(CN)nc1Cl + hydrogen, [H][H]; broken C-H in COC(=O)c1cnc(CN)cn1 456, Cl-H in hydrogen chloride, Cl 431; formed C-Cl in COC(=O)c1ncc(CN)nc1Cl 371, H-H in hydrogen, [H][H] 435; ΔH 887 - 806 = 81 kJ/mol

O=C(CO)ON=Cc1ccc(C(F)(F)F)cc1 + hydrogen peroxide, OO → O=C(CO)ON=CO + Oc1ccc(C(F)(F)F)cc1; broken C-C in O=C(CO)ON=Cc1ccc(C(F)(F)F)cc1 471, O-O in hydrogen peroxide, OO 210; formed C-O in O=C(CO)ON=CO 470, C-O in Oc1ccc(C(F)(F)F)cc1 470; ΔH 681 - 940 = -259 kJ/mol